**Calculated reaction thermochemistry (gas phase, 298.15 K, ±0.019 to 0.04 eV)**

| reaction | reaction enthalpy (eV) | Gibbs energy of reaction (eV) | log10 K |
| --- | --- | --- | --- |
| [C-]#[N+]CCC=C + C (methane) = C=CCC (1-butene) + [C-]#[N+]C (methyl isocyanide) | 0.175 | 0.123 | -2.1 |
| [C-]#[N+]CCC=C = C=CCCC#N | -0.984 | -0.976 | 16.5 |
| [C-]#[N+]CCC=C + C (methane) = C=C (ethylene) + [C-]#[N+]CCC | 0.187 | 0.157 | -2.6 |
| [C-]#[N+]CCC=C + ClCl (chlorine) = [C-]#[N+]CC(Cl)C=C + Cl (hydrogen chloride) | -1.238 | -1.219 | 20.6 |
| C#CCCC(C)F + C (methane) = C#C (acetylene) + CCCC(C)F | 0.325 | 0.320 | -5.4 |
| C#CCCC(C)F + [H][H] (hydrogen) = C=CCCC(C)F | -1.720 | -1.339 | 22.6 |
| C#CCCC(C)F + C (methane) = C#CCCCF + CC (ethane) | 0.329 | 0.288 | -4.9 |
| C#CCCC(C)F + ClCl (chlorine) = C#CCCC(C)(F)Cl + Cl (hydrogen chloride) | -1.385 | -1.351 | 22.8 |
| C=CC(OCC=CC(=O)O)OC(C)=O + C=CC=C (1,3-butadiene) = CC(=O)OC(OCC=CC(=O)O)C1CC=CCC1 | -1.844 | -1.180 | 19.9 |
| C=CC(OCC=CC(=O)O)OC(C)=O + O (water) = C=CC(OCCC(O)C(=O)O)OC(C)=O | -0.362 | 0.145 | -2.5 |
| C=CC(OCC=CC(=O)O)OC(C)=O + ClCl (chlorine) = C=CC(OC(C)=O)OC(Cl)C=CC(=O)O + Cl (hydrogen chloride) | -1.350 | -1.305 | 22.1 |
| C=CC(OCC=CC(=O)O)OC(C)=O = C=CCOC(C=C)OC(C)=O + O=C=O (carbon dioxide) | -0.159 | -0.617 | 10.4 |
| CN(C)c1nc2ccc(C(N)=O)cc2[nH]1 + C (methane) = Cc1ccc2nc(N(C)C)[nH]c2c1 + NC=O (formamide) | 0.458 | 0.319 | -5.4 |
| CN(C)c1nc2ccc(C(N)=O)cc2[nH]1 + ClCl (chlorine) = CN(CCl)c1nc2ccc(C(N)=O)cc2[nH]1 + Cl (hydrogen chloride) | -1.368 | -1.316 | 22.3 |
| CN(C)c1nc2ccc(C(N)=O)cc2[nH]1 + O[N+](=O)[O-] (nitric acid) = CN(C)c1nc2cc([N+](=O)[O-])c(C(N)=O)cc2[nH]1 + O (water) | -1.088 | -1.026 | 17.3 |
| CN(C)c1nc2ccc(C(N)=O)cc2[nH]1 + ClCl (chlorine) = CN(C)c1nc2c(Cl)cc(C(N)=O)cc2[nH]1 + Cl (hydrogen chloride) | -1.237 | -1.217 | 20.6 |
| C=CCCC(O)CO + C=CC=C (1,3-butadiene) = OCC(O)CCC1CC=CCC1 | -1.677 | -1.058 | 17.9 |
| C=CCCC(O)CO + [H][H] (hydrogen) = CCCCC(O)CO | -1.245 | -0.898 | 15.2 |
| C=CCCC(O)CO + C (methane) = C=C (ethylene) + CCCC(O)CO | 0.258 | 0.188 | -3.2 |
| C=CCCC(O)CO = C=CCCC=CO + O (water) | 0.410 | -0.112 | 1.9 |
| CCc1cocc1Br + O[N+](=O)[O-] (nitric acid) = CCc1coc([N+](=O)[O-])c1Br + O (water) | -1.002 | -0.946 | 16.0 |
| CCc1cocc1Br + ClCl (chlorine) = ClCCc1cocc1Br + Cl (hydrogen chloride) | -1.241 | -1.210 | 20.4 |
| CCc1cocc1Br + Cl (hydrogen chloride) = CCc1cocc1Cl + Br (hydrogen bromide) | 0.070 | 0.068 | -1.2 |
| CCc1cocc1Br + C (methane) = CC (ethane) + Cc1cocc1Br | 0.107 | 0.063 | -1.1 |
| CC(C)(C)COc1cccc(C(=O)O)c1 + ClCl (chlorine) = CC(C)(CCl)COc1cccc(C(=O)O)c1 + Cl (hydrogen chloride) | -1.237 | -1.193 | 20.2 |
| CC(C)(C)COc1cccc(C(=O)O)c1 = CC(C)(C)COc1ccccc1 + O=C=O (carbon dioxide) | -0.149 | -0.620 | 10.5 |
| CC(C)(C)COc1cccc(C(=O)O)c1 + CO (methanol) = COC(=O)c1cccc(OCC(C)(C)C)c1 + O (water) | -0.213 | -0.156 | 2.6 |
| CC(C)(C)COc1cccc(C(=O)O)c1 + CN (methylamine) = CNC(=O)c1cccc(OCC(C)(C)C)c1 + O (water) | -0.221 | -0.194 | 3.3 |
| CC(C)c1ccnc(S)c1 + ClCl (chlorine) = CC(CCl)c1ccnc(S)c1 + Cl (hydrogen chloride) | -1.219 | -1.197 | 20.2 |
| CC(C)c1ccnc(S)c1 + O[N+](=O)[O-] (nitric acid) = CC(C)c1cc(S)nc([N+](=O)[O-])c1 + O (water) | -1.255 | -1.195 | 20.2 |
| CC(C)c1ccnc(S)c1 + ClCl (chlorine) = CC(C)c1cc(S)ncc1Cl + Cl (hydrogen chloride) | -1.229 | -1.200 | 20.3 |
| CC(C)c1ccnc(S)c1 + O[N+](=O)[O-] (nitric acid) = CC(C)c1cc(S)ncc1[N+](=O)[O-] + O (water) | -1.128 | -1.055 | 17.8 |